## Calculated electron affinities of radicals (isolated molecules, 298.15 K, from a machine-learned potential, ±0.02 eV)

radical: anion; electron affinity (eV)
- COc1cncc([O])c1: COc1cncc([O-])c1; 2.499